Isomers, computed (gas phase, 298.15 K)

**C7H11NO2 (±0.2 kcal/mol)**

isomer: relative enthalpy (kcal/mol)
CC/C=C/C=N\OC(C)=O: 0.3
CC/C=C\C=N\OC(C)=O: 1.6
CC/C=C\C=N/OC(C)=O: 2.4
CC/C=C/C=N/OC(C)=O: 0.0

**C9H17NO2 (±0.2 kcal/mol)**

CON[C@]12CCCC[C@H]1CCO2: 0.0
CON[C@]12CCCC[C@@H]1CCO2: 4.2

**C11H13F4NO (±0.3 kcal/mol)**

NC(=O)[C@H]1CCCC[C@@](F)(C#CC(F)F)[C@@H]1F: 0.0
NC(=O)[C@H]1CCCC[C@](F)(C#CC(F)F)[C@@H]1F: 0.6
NC(=O)[C@H]1CCCC[C@@](F)(C#CC(F)F)[C@H]1F: 0.6
NC(=O)[C@H]1CCCC[C@](F)(C#CC(F)F)[C@H]1F: 0.3

**C6H10FNOS (±0.2 kcal/mol)**

C=C[C@H](N/C=C\F)[S@@](C)=O: 0.0
C=C[C@H](N/C=C/F)[S@](C)=O: 2.1
C=C[C@H](N/C=C/F)[S@@](C)=O: 2.3
C=C[C@H](N/C=C\F)[S@](C)=O: 0.1

**C11H16O (±0.2 kcal/mol)**

CO[C@@H]1C=C[C@H](C2CCC2)C=C1: 0.1
CO[C@@H]1C=C[C@@H](C2CCC2)C=C1: 0.0

**C10H10BrNO (±0.6 kcal/mol)**

C=Cc1cccc(C(=O)NCBr)c1: 6.3
NC(=O)C/C=C/c1cccc(Br)c1: 2.0
C=CCNC(=O)c1cccc(Br)c1: 11.1
NC(=O)c1cccc(/C=C\CBr)c1: 0.0
C=CCC(=O)Nc1cccc(Br)c1: 9.1
C=C[C@H](Br)NC(=O)c1ccccc1: 8.2

**C14H14OS (±0.3 kcal/mol)**

Cc1ccc([C@H](O)/C=C/c2cccs2)cc1: 0.0
Cc1ccc([C@H](O)/C=C\c2cccs2)cc1: 2.5

**C9H20OSSi (±0.2 kcal/mol)**

C[S@](=O)[C@@H]1CC[C@@H]([Si](C)(C)C)C1: 0.4
C[S@](=O)[C@@H]1CC[C@H]([Si](C)(C)C)C1: 0.0
C[S@](=O)[C@H]1CC[C@H]([Si](C)(C)C)C1: 0.2
C[S@](=O)[C@H]1CC[C@@H]([Si](C)(C)C)C1: 0.6